## Vibrations of CC(=O)N[C@H]1CCCCN1, C7H14N2O (calculated, gas phase, harmonic)

Vibrational wavenumbers, cm⁻¹: 48, 61, 83, 108, 213, 242, 306, 347, 364, 429, 455, 481, 517, 563, 630, 670, 822, 843, 868, 894, 930, 952, 987, 1008, 1040, 1061, 1076, 1098, 1153, 1161, 1173, 1185, 1250, 1270, 1298, 1304, 1336, 1370, 1373, 1390, 1399, 1410, 1426, 1479, 1480, 1490, 1491, 1499, 1505, 1514, 1547, 1742, 2944, 2984, 3025, 3029, 3041, 3058, 3083, 3088, 3090, 3095, 3139, 3155, 3507, 3639
Zero-point energy: 134.7 kcal/mol
Entropy at 298.15 K (vibrations below 60 cm^-1 counted as 60): 419.0 J/(mol K)
Rotational constants (GHz): 3.182, 0.735, 0.650